# Conformers of O=C(O)[C@H]1CCCC[C@H]1C[C@@H](NO)c1ccncc1 (computed, isolated molecules, atoms numbered as in the SMILES, hydrogens last, from a machine-learned potential, ±0.4 kJ/mol)

| conformer | shape | ΔE (kJ/mol) |
| --- | --- | --- |
| 1 | O1-C2-O3-H20 0°; O1-C2-C4-C5 -128°; C8-C9-C10-C11 -178°; C9-C10-C11-N12 -75°; C10-C11-N12-O13 -158°; C2 on C4 axial; C10 on C9 equatorial | 0.00 |
| 2 | O1-C2-O3-H20 1°; O1-C2-C4-C5 -100°; C8-C9-C10-C11 -65°; C9-C10-C11-N12 -178°; C10-C11-N12-O13 -74°; C2 on C4 axial; C10 on C9 equatorial | 2.19 |
| 3 | O1-C2-O3-H20 0°; O1-C2-C4-C5 -53°; C8-C9-C10-C11 -176°; C9-C10-C11-N12 55°; C10-C11-N12-O13 49°; C2 on C4 axial; C10 on C9 equatorial | 8.87 |
| 4 | O1-C2-O3-H20 -2°; O1-C2-C4-C5 -39°; C8-C9-C10-C11 49°; C9-C10-C11-N12 144°; C10-C11-N12-O13 -166°; C2 on C4 axial; C10 on C9 equatorial | 10.65 |